**Geometry of COC(=O)[C@@H]1C(=O)NC(=O)[C@@H]1c1ccc(N)cc1, C12H12N2O4, computed (isolated molecules, Å, at the energy minimum)**

Rotational constants (GHz): 0.716, 0.327, 0.262

30
COC(=O)[C@@H]1C(=O)NC(=O)[C@@H]1c1ccc(N)cc1 C12H12N2O4
C -1.8605 0.5607 2.8756
C 2.4631 -0.0681 -1.2493
O -2.5889 0.0687 3.6958
C -1.3247 -1.0192 1.0596
H -0.1215 -0.7157 2.8014
H -0.2824 -3.7457 -0.2617
C 0.0613 1.0420 1.4644
H -1.9974 -3.2709 -0.0875
C 1.9268 0.2617 -0.0135
C -0.9814 -2.9185 -0.2406
O -2.3211 -0.7548 0.4376
H 1.8232 0.2254 -4.4359
C -0.9103 2.2178 1.5398
H -0.9286 -2.3441 -1.1621
H 3.4669 -0.4675 -1.3148
C 0.4220 0.6315 -2.3034
O -0.5689 -2.0992 0.8639
H 3.2286 -0.2769 -3.7055
H -0.1713 0.7817 -3.1961
H 0.8778 1.3099 2.1399
H -1.1099 1.3573 -1.0083
H -2.6342 2.5072 2.7127
N -1.9096 1.8665 2.4321
C -0.7284 -0.1237 2.1225
C -0.1073 0.9570 -1.0630
N 2.2236 -0.2669 -3.6548
C 1.7143 0.1146 -2.4132
O -0.8227 3.2808 0.9854
C 0.6364 0.7744 0.1022
H 2.5250 0.1138 0.8770